**Deprotonation enthalpies (computed, isolated molecules, 298.15 K, ±0.5 kcal/mol)**

NC(=O)N1CCC(F)C1:

ion formed: atom | deprotonation enthalpy (kcal/mol)
[NH-]C(=O)N1CCC(F)C1: N | 359.9

CC(N)(O)CCO:

CC(N)([O-])CCO: O | 356.5
CC(N)(O)CC[O-]: O | 357.6
CC([NH-])(O)CCO: N | 370.3

CC(=O)C(C)CCCl:

CC(=O)[C-](C)CCCl: C | 361.1
[CH2-]C(=O)C(C)CCCl: C | 361.8